## Isomers, calculated (gas phase, 298.15 K)

### C11H12N6O4S2 (±1 kcal/mol)

isomer: ΔH relative to the lowest isomer listed (kcal/mol)
O=S(=O)(c1cncc2snnc12)[C@H]1N[C@H]2CN[C@H]2[C@@H](/C=N\O)O1: 18.1
CNc1nn(C(C)=O)cc1/N=C(\[C@H]1CO1)S(=O)(=O)c1cnns1: 0.0

### C9H11N (±0.2 kcal/mol)

C#C[C@H]1CCC[C@@H](C#N)C1: 0.3
C#C[C@H]1CCC[C@H](C#N)C1: 0.0

### C9H18N6S (±0.3 kcal/mol)

NC[C@H](Nc1nnns1)[C@@H]1CCCNCC1: 1.1
NC[C@H](Nc1nnns1)[C@H]1CCCNCC1: 0.0